Enthalpies of isomers (calculated, gas phase, 298.15 K):

C5H11NOS (±1.5 kJ/mol)

{"isomer": "COC/N=C/CSC", "relative_enthalpy_kj_per_mol": 132}
{"isomer": "CCC(=O)SCCN", "relative_enthalpy_kj_per_mol": 5}
{"isomer": "N[C@H]1SCCC[C@@H]1O", "relative_enthalpy_kj_per_mol": 0}

C14H19Cl (±1 kJ/mol)

{"isomer": "CC(C)(C)[C@H]1CC[C@H]1c1ccc(Cl)cc1", "relative_enthalpy_kj_per_mol": 17}
{"isomer": "CC(C)(C)[C@H]1CC[C@@H]1c1ccc(Cl)cc1", "relative_enthalpy_kj_per_mol": 0}

C11H12BrN (±2 kJ/mol)

{"isomer": "CC#CCC[C@H](Br)c1ccncc1", "relative_enthalpy_kj_per_mol": 161}
{"isomer": "Nc1ccc([C@H]2C[C@@H]2/C=C\\Br)cc1", "relative_enthalpy_kj_per_mol": 126}
{"isomer": "C=C[C@H](Br)N/C=C\\c1ccccc1", "relative_enthalpy_kj_per_mol": 107}
{"isomer": "N#CC[C@H](Br)CCc1ccccc1", "relative_enthalpy_kj_per_mol": 9}
{"isomer": "CCC[C@H](Br)c1ccc(C#N)cc1", "relative_enthalpy_kj_per_mol": 7}
{"isomer": "Cc1ccc(C[C@H](Br)CC#N)cc1", "relative_enthalpy_kj_per_mol": 1}
{"isomer": "CC[C@H](Br)Cc1ccc(C#N)cc1", "relative_enthalpy_kj_per_mol": 0}
{"isomer": "Cc1ccc([C@H](Br)CCC#N)cc1", "relative_enthalpy_kj_per_mol": 0}

C9H17F (±0.8 kJ/mol)

{"isomer": "CC(C)(C)[C@H]1CC[C@]1(C)F", "relative_enthalpy_kj_per_mol": 1}
{"isomer": "CC(C)(C)[C@H]1CC[C@@]1(C)F", "relative_enthalpy_kj_per_mol": 0}